## Conformers of CN(B(O)O)c1nocc1/N=C\[C@@H]1Oc2nnoc2C[C@H]1C(N)=O (calculated, gas phase, atoms numbered as in the SMILES, hydrogens last, ±0.1 kcal/mol)

conformer: shape | ΔE (kcal/mol)
1: C1-N2-B3-O4 -9°; N2-B3-O4-H28 178°; N2-B3-O5-H29 -12°; C1-N2-C6-N7 -153°; C9-C10-N11-C12 -120°; hydrogen bond O5-H···N7 1.92 Å | 0.00
2: C1-N2-B3-O4 -178°; N2-B3-O4-H28 3°; N2-B3-O5-H29 180°; C1-N2-C6-N7 167°; C9-C10-N11-C12 95°; hydrogen bond O4-H···N7 1.88 Å | 1.24
3: C1-N2-B3-O4 176°; N2-B3-O4-H28 -11°; N2-B3-O5-H29 -9°; C1-N2-C6-N7 17°; C9-C10-N11-C12 -13°; hydrogen bond O4-H···N11 1.75 Å | 2.88
4: C1-N2-B3-O4 23°; N2-B3-O4-H28 10°; N2-B3-O5-H29 -174°; C1-N2-C6-N7 24°; C9-C10-N11-C12 46°; hydrogen bond N23-H···O5 2.22 Å | 3.87